**Computed electron affinities of radicals (gas phase, 298.15 K, from a machine-learned potential, ±0.018 eV)**

radical: anion; electron affinity (eV)
N[C](S)C(=O)O: N[C-](S)C(=O)O; 1.485
NCN[C]([SiH3])C(=O)O: NCN[C-]([SiH3])C(=O)O; 1.796
NC([S])C(=O)O: NC([S-])C(=O)O; 2.960